Conformers, computed (gas phase, atoms numbered as in the SMILES, hydrogens last, ±0.4 kJ/mol)

**C=C(/C=C\C(=O)O)c1ccc(C)cc1**

{"conformer": "1", "shape": "C1-C2-C3-C4 -152°; C3-C4-C5-O6 34°; C4-C5-O7-H19 -178°; C1-C2-C8-C9 43°", "delta_e_kj_per_mol": 0.00}
{"conformer": "2", "shape": "C1-C2-C3-C4 -156°; C3-C4-C5-O6 -136°; C4-C5-O7-H19 -178°; C1-C2-C8-C9 -135°", "delta_e_kj_per_mol": 0.19}
{"conformer": "3", "shape": "C1-C2-C3-C4 -62°; C3-C4-C5-O6 -22°; C4-C5-O7-H19 178°; C1-C2-C8-C9 -31°", "delta_e_kj_per_mol": 2.01}
{"conformer": "4", "shape": "C1-C2-C3-C4 59°; C3-C4-C5-O6 -150°; C4-C5-O7-H19 179°; C1-C2-C8-C9 -150°", "delta_e_kj_per_mol": 2.45}
{"conformer": "5", "shape": "C1-C2-C3-C4 -59°; C3-C4-C5-O6 149°; C4-C5-O7-H19 -179°; C1-C2-C8-C9 149°", "delta_e_kj_per_mol": 2.54}

**NS(=O)(=O)[C@@H]1SC[C@H](C(=O)Cc2nccnn2)[C@@H]1C(=O)O**

{"conformer": "1", "shape": "H22-N1-S2-O3 171°; N1-S2-C5-S6 40°; C7-C8-C9-O10 -34°; C8-C9-C11-C12 61°; C9-C11-C12-N13 95°; hydrogen bond N1-H···O20 2.00 Å", "delta_e_kj_per_mol": 0.00}
{"conformer": "2", "shape": "H22-N1-S2-O3 26°; N1-S2-C5-S6 -176°; C7-C8-C9-O10 -144°; C8-C9-C11-C12 52°; C9-C11-C12-N13 -150°; hydrogen bond N1-H···O20 2.18 Å", "delta_e_kj_per_mol": 11.94}
{"conformer": "3", "shape": "H22-N1-S2-O3 17°; N1-S2-C5-S6 -175°; C7-C8-C9-O10 -143°; C8-C9-C11-C12 -78°; C9-C11-C12-N13 -62°", "delta_e_kj_per_mol": 13.93}
{"conformer": "4", "shape": "H22-N1-S2-O3 171°; N1-S2-C5-S6 35°; C7-C8-C9-O10 -8°; C8-C9-C11-C12 -47°; C9-C11-C12-N13 80°", "delta_e_kj_per_mol": 15.95}
{"conformer": "5", "shape": "H22-N1-S2-O3 122°; N1-S2-C5-S6 -50°; C7-C8-C9-O10 18°; C8-C9-C11-C12 -69°; C9-C11-C12-N13 -105°", "delta_e_kj_per_mol": 16.30}